Calculated bonds broken and formed (isolated molecules, 298.15 K, bond dissociation enthalpies in kcal/mol, ±0.5 kcal/mol)

C#CCC(C=O)CC(=C)C + bromine (BrBr) → O=CBr + C#CCC(Br)CC(=C)C
Broken: C-C in C#CCC(C=O)CC(=C)C 83.0, Br-Br in bromine (BrBr) 46.0
Formed: C-Br in O=CBr 67.7, C-Br in C#CCC(Br)CC(=C)C 71.6
ΔH = 129.0 - 139.3 = -10.3 kcal/mol